Interaction energies, calculated (isolated molecules, molecules kept rigid in the shapes that they have in contact, zero with the same shapes far apart, from a machine-learned potential, ±0.4 kJ/mol):

**C#CCCF and C#C (acetylene), C···C**

| distance (Å) | interaction energy (kJ/mol) |
| --- | --- |
| 2.98 | -4 |
| 3.18 | -10 |
| 3.38 | -12 |
| 3.58 | -11 |
| 3.78 | -10 |
| 4.08 | -7 |
| 4.38 | -5 |
| 4.88 | -3 |
| 5.38 | -2 |
| 6.38 | -1 |
| 7.38 | 0 |
| 9.38 | 0 |

**CC[C@@H](N)Cl and O=c1cc[nH]c(=O)[nH]1 (uracil), Cl···H**

| distance (Å) | interaction energy (kJ/mol) |
| --- | --- |
| 1.87 | -21 |
| 2.07 | -46 |
| 2.27 | -51 |
| 2.47 | -48 |
| 2.67 | -42 |
| 2.97 | -33 |
| 3.27 | -25 |
| 3.77 | -15 |
| 4.27 | -10 |
| 5.27 | -4 |
| 6.27 | -2 |
| 8.27 | -1 |

**[C-]#[N+]CF and c1ccsc1 (thiophene), C···S**

| distance (Å) | interaction energy (kJ/mol) |
| --- | --- |
| 3.16 | -11 |
| 3.36 | -18 |
| 3.56 | -19 |
| 3.76 | -18 |
| 3.96 | -16 |
| 4.26 | -13 |
| 4.56 | -10 |
| 5.06 | -7 |
| 5.56 | -4 |
| 6.56 | -2 |
| 7.56 | -1 |
| 9.56 | 0 |

**S[C@@H]1C[N@@]1Br and S (hydrogen sulfide), S···S**

| distance (Å) | interaction energy (kJ/mol) |
| --- | --- |
| 3.66 | -13 |
| 3.86 | -18 |
| 4.06 | -20 |
| 4.26 | -19 |
| 4.46 | -17 |
| 4.76 | -13 |
| 5.06 | -10 |
| 5.56 | -6 |
| 6.06 | -4 |
| 7.06 | -2 |
| 8.06 | -1 |
| 10.06 | 0 |

**CC(=O)/C=C/Cl and c1cnc[nH]1, O···H**

| distance (Å) | interaction energy (kJ/mol) |
| --- | --- |
| 1.54 | -11 |
| 1.74 | -27 |
| 1.94 | -31 |
| 2.14 | -29 |
| 2.34 | -25 |
| 2.64 | -20 |
| 2.94 | -15 |
| 3.44 | -9 |
| 3.94 | -6 |
| 4.94 | -3 |
| 5.94 | -2 |
| 7.94 | -1 |

**C#C (acetylene) and O=C=O (carbon dioxide), C···C**

| distance (Å) | interaction energy (kJ/mol) |
| --- | --- |
| 2.86 | -3 |
| 3.06 | -8 |
| 3.26 | -9 |
| 3.46 | -8 |
| 3.66 | -7 |
| 3.96 | -5 |
| 4.26 | -4 |
| 4.76 | -2 |
| 5.26 | -1 |
| 6.26 | -1 |
| 7.26 | 0 |
| 9.26 | 0 |